Computed bond dissociation enthalpy by substituent (gas phase, 298.15 K, from a machine-learned potential, ±0.5 kcal/mol):

substituent	molecule	product	bond dissociation enthalpy (kcal/mol)
4-chlorophenyl	CC(C)(C)C(Br)CCc1ccc(Cl)cc1	[CH2]C(Br)C(C)(C)C + [CH2]c1ccc(Cl)cc1	75.7
2-hydroxyethyl	CC(C)(C)C(Br)CCCCO	[CH2]C(Br)C(C)(C)C + [CH2]CCO	86.5
H	CCC(Br)C(C)(C)C	[CH3] + [CH2]C(Br)C(C)(C)C	86.7
methoxymethyl	COCCCC(Br)C(C)(C)C	[CH2]COC + [CH2]C(Br)C(C)(C)C	87.8
fluoro	CC(C)(C)C(Br)CCF	[CH2]C(Br)C(C)(C)C + [CH2]F	89.3

substituent	molecule	product	bond dissociation enthalpy (kcal/mol)
2-hydroxyethyl	CS(=O)(=O)c1ccc(CCO)o1	CS(=O)(=O)c1c[c]c(CCO)o1 + [H]	120.4
acetoxy	CC(=O)Oc1ccc(S(C)(=O)=O)o1	CC(=O)Oc1[c]cc(S(C)(=O)=O)o1 + [H]	121.3
trifluoromethyl	CS(=O)(=O)c1ccc(C(F)(F)F)o1	CS(=O)(=O)c1c[c]c(C(F)(F)F)o1 + [H]	121.5
hydroxy	CS(=O)(=O)c1ccc(O)o1	CS(=O)(=O)c1c[c]c(O)o1 + [H]	122.1
nitro	CS(=O)(=O)c1ccc([N+](=O)[O-])o1	CS(=O)(=O)c1c[c]c([N+](=O)[O-])o1 + [H]	122.4

substituent	molecule	product	bond dissociation enthalpy (kcal/mol)
trimethylsilyl	C[Si](C)(C)c1ccc(O)cc1	C[Si](C)(C)c1[c]cc(O)cc1 + [H]	110.7
tert-butyl	CC(C)(C)c1ccc(O)cc1	CC(C)(C)c1[c]cc(O)cc1 + [H]	111.3
acetyl	CC(=O)c1ccc(O)cc1	CC(=O)c1[c]cc(O)cc1 + [H]	111.9
formyl	O=Cc1ccc(O)cc1	O=Cc1[c]cc(O)cc1 + [H]	113.4
chloro	Oc1ccc(Cl)cc1	Oc1c[c]c(Cl)cc1 + [H]	114.5